A distorted molecule, calculated positions (Å) and forces (eV/Å, ±0.009). Atoms in the order of the SMILES, hydrogens last

CN(C)[C@H]1COC(=O)[C@H]1N

Energy above the relaxed shape: 1.430 eV

atom x y z Fx Fy Fz
C1 -1.246 -1.940 0.632 -0.632 1.298 -1.491
N2 -0.460 -0.957 -0.177 -1.924 1.504 0.797
C3 0.876 -1.334 -0.215 2.220 -0.332 -1.137
C4 -0.636 0.482 0.288 -4.486 -2.650 0.022
C5 0.068 0.862 1.550 1.425 -1.454 -0.005
O6 1.344 1.261 1.125 1.040 1.878 -2.612
C7 1.261 1.675 -0.284 -1.303 -0.718 2.459
O8 2.189 2.056 -0.887 1.057 0.314 -0.521
C9 -0.222 1.481 -0.766 1.809 0.226 2.745
N10 -0.310 1.074 -2.086 -2.130 6.562 0.929
H11 -0.905 -1.907 1.647 -0.005 -0.303 0.854
H12 -1.161 -2.954 0.209 0.259 0.525 0.148
H13 -2.314 -1.641 0.544 0.687 -0.246 0.350
H14 1.423 -1.423 0.734 -0.044 0.372 0.055
H15 0.876 -2.298 -0.654 0.289 -1.302 -0.316
H16 1.446 -0.741 -0.965 -0.160 -0.038 0.830
H17 -1.775 0.524 0.477 1.597 0.162 -0.358
H18 -0.440 1.613 2.087 -0.583 1.180 0.572
H19 0.328 0.058 2.255 -0.848 -0.145 -0.289
H20 -0.696 2.453 -0.518 -0.026 -0.424 -0.389
H21 -0.293 0.198 -2.242 0.016 -7.710 -0.894
H22 0.357 1.529 -2.600 1.741 1.298 -1.749

Bond to hydrogen, length, relaxed length, force on H away from its neighbour:
C1–H11 1.071 1.099 0.798
C1–H12 1.102 1.088 -0.520
C1–H13 1.113 1.088 -0.753
C3–H14 1.099 1.098 -0.005
C3–H15 1.059 1.089 1.316
C3–H16 1.113 1.089 -0.661
C4–H17 1.155 1.088 -1.627
C5–H18 1.054 1.091 1.414
C5–H19 1.100 1.087 -0.280
C9–H20 1.109 1.098 -0.447
N10–H21 0.890 1.011 7.746
N10–H22 0.957 1.013 2.770